Geometry, calculated (gas phase, Å, at the energy minimum)

24
C8H11NO3S
C -1.117 -3.059 -0.566
H 0.899 -1.466 0.752
C 0.545 1.534 1.050
C 2.257 2.086 -1.370
O -1.529 -2.419 1.923
H 0.467 2.029 -2.434
H -0.296 -3.677 -0.215
H -0.991 1.680 -0.447
H -2.034 -3.641 -0.628
C 0.079 1.446 -0.401
H -0.884 -2.588 -1.517
H 1.635 1.496 1.086
H 0.452 -0.009 2.619
O 0.360 -0.535 -1.779
C 0.044 -0.802 0.622
N 3.395 1.906 -1.271
H 0.607 3.352 -1.274
C -0.056 0.282 1.705
C 0.174 -0.040 -0.698
O -2.499 -0.971 0.156
S -1.433 -1.808 0.632
C 0.810 2.294 -1.435
H -1.105 0.461 1.947
H 0.222 2.449 1.542

Structure: CS(=O)(=O)[C@@H]1CC[C@@H](CC#N)C1=O

24
C8H11NO3S
C -0.586 -1.398 -0.838
C -3.289 -0.090 -1.571
C -1.447 -0.470 0.019
H 1.348 -0.630 1.832
H 2.949 1.477 1.889
H 1.426 2.320 1.439
C 0.611 -1.751 0.058
N -4.076 -0.643 -2.213
H 1.482 -2.084 -0.502
O 3.187 -0.122 -0.350
H -2.108 -1.063 0.660
H -1.621 1.154 -1.380
H -0.240 -0.859 -1.719
O 1.217 1.161 -1.147
C -2.277 0.561 -0.741
O -0.718 1.161 1.669
H 0.342 -2.541 0.760
C 2.357 1.891 1.078
H -2.767 1.237 -0.042
S 1.987 0.605 -0.067
C -0.470 0.218 0.960
H -1.129 -2.279 -1.169
C 0.889 -0.475 0.857
H 2.934 2.622 0.518

Structure: CS(=O)(=O)[C@@H]1CC[C@H](CC#N)C1=O

23
C8H12N2O
H 2.239 -0.227 -1.613
C 1.994 0.085 -0.594
H 0.440 0.083 2.027
H 0.121 2.750 0.609
C -0.172 0.883 1.616
C -1.371 0.277 0.882
H 1.578 2.094 1.322
H -1.869 1.063 0.305
H 2.920 0.303 -0.064
C -1.039 -0.878 -0.019
H 0.207 1.092 -1.219
C 0.681 1.824 0.759
O 1.434 -1.031 0.109
H -1.509 -3.322 -1.989
H 1.638 2.090 -1.145
N 0.138 -2.452 -1.190
C 1.093 1.304 -0.617
N -1.183 -2.582 -1.398
H -0.549 1.460 2.462
C 0.223 -1.425 -0.355
H -2.099 -0.061 1.622
C -1.920 -1.673 -0.723
H -2.994 -1.656 -0.786

Structure: c1[nH]nc2c1CCCCCO2